## Proton affinities (computed, isolated molecules, 298.15 K, from a machine-learned potential, ±2 kJ/mol)

### C=CN(C)Cc1ccc(OC)cc1

{"ion_formed": "C=C[NH+](C)Cc1ccc(OC)cc1", "atom": "N", "proton_affinity_kj_per_mol": 945}
{"ion_formed": "C=CN(C)Cc1ccc([OH+]C)cc1", "atom": "O", "proton_affinity_kj_per_mol": 795}

### CC(=O)c1cccnc1N[N+](=O)[O-]

{"ion_formed": "CC(=O)c1ccc[nH+]c1N[N+](=O)[O-]", "atom": "N", "proton_affinity_kj_per_mol": 929}
{"ion_formed": "CC(=[OH+])c1cccnc1N[N+](=O)[O-]", "atom": "O", "proton_affinity_kj_per_mol": 846}
{"ion_formed": "CC(=O)c1cccnc1[NH2+][N+](=O)[O-]", "atom": "N", "proton_affinity_kj_per_mol": 846}

### CNc1nnc(C(F)(F)OC)c(N)c1C#N

{"ion_formed": "CNc1[nH+]nc(C(F)(F)OC)c(N)c1C#N", "atom": "N", "proton_affinity_kj_per_mol": 957}
{"ion_formed": "CNc1n[nH+]c(C(F)(F)OC)c(N)c1C#N", "atom": "N", "proton_affinity_kj_per_mol": 945}
{"ion_formed": "C[NH2+]c1nnc(C(F)(F)OC)c(N)c1C#N", "atom": "N", "proton_affinity_kj_per_mol": 858}
{"ion_formed": "CNc1nnc(C(F)(F)OC)c([NH3+])c1C#N", "atom": "N", "proton_affinity_kj_per_mol": 821}
{"ion_formed": "CNc1nnc(C(F)(F)OC)c(N)c1C#[NH+]", "atom": "N", "proton_affinity_kj_per_mol": 797}